Calculated electron affinities of radicals (gas phase, 298.15 K, from a machine-learned potential, ±2 kJ/mol):

radical                        anion                          electron affinity (kJ/mol)
CCC1=Cc2cccc(Cc3ccccc3)c2[N]1  CCc1cc2cccc(Cc3ccccc3)c2[n-]1  247.0
COC(=O)[CH]C(=O)CS             COC(=O)[CH-]C(=O)CS            294.7
COC(=O)CC(=O)[CH]S             COC(=O)CC(=O)[CH-]S            186.3
COC(=O)CC(=O)C[S]              COC(=O)CC(=O)C[S-]             254.6
O=CN1CC[C](C(=O)O)CC1          O=CN1CC[C-](C(=O)O)CC1         192.5
[O]C(=O)C1CCN(C=O)CC1          O=CN1CCC(C(=O)[O-])CC1         369.3
CC(C)(C)C[N]c1cccc(C#N)c1      CC(C)(C)C[N-]c1cccc(C#N)c1     224.7
[NH]C(=O)C1CCC(=O)C(F)C1       [NH-]C(=O)C1CCC(=O)C(F)C1      336.8
NC(=O)[C]1CCC(=O)C(F)C1        NC(=O)[C-]1CCC(=O)C(F)C1       190.4
NC(=O)C1C[CH]C(=O)C(F)C1       NC(=O)C1C[CH-]C(=O)C(F)C1      201.2
NC(=O)C1CCC(=O)[C](F)C1        NC(=O)C1CCC(=O)[C-](F)C1       180.4
C=C[C](O)C(=O)OCOC             C=C[C-](O)C(=O)OCOC            156.9
C=CC([O])C(=O)OCOC             C=CC([O-])C(=O)OCOC            269.5